**Electron affinities of radicals (computed, isolated molecules, 298.15 K, ±0.02 eV)**

radical,anion,electron affinity (eV)
[CH2]C(=O)NCC(OC)(OC)P(C)C,[CH2-]C(=O)NCC(OC)(OC)P(C)C,1.755
COC(C[N]C(C)=O)(OC)P(C)C,COC(C[N-]C(C)=O)(OC)P(C)C,2.970